Geometry (computed, isolated molecules, Å, at the energy minimum)

NCC(=O)/C=C/C(F)F, C5H7F2NO:

Rotational constants (GHz): 3.717, 0.620, 0.591

16
C5H7F2NO
H 2.8272 -1.6858 0.3908
O -1.1522 0.4907 2.0620
N -2.6802 1.5757 0.0050
C -0.7105 0.3427 0.9413
C 2.4061 -1.3795 -0.5651
H 0.6924 -0.2923 -1.3704
C 0.5625 -0.3969 0.7476
F 2.2139 -2.4897 -1.3248
H -1.5987 0.1014 -0.9869
H 1.0236 -0.7498 1.6626
F 3.3229 -0.6149 -1.2133
H -3.3246 0.9190 0.4257
C 1.1265 -0.6298 -0.4383
H -2.5327 2.2887 0.7079
C -1.4282 0.9113 -0.2751
H -0.7480 1.6091 -0.7689

NCC(=O)/C=C\C(F)F, C5H7F2NO:

Rotational constants (GHz): 4.075, 0.700, 0.670

16
C5H7F2NO
O 0.5024 0.7772 -0.9999
C -0.0934 -0.8597 0.6287
H -2.2334 -0.6372 -1.0658
C 1.0677 -1.0379 1.2647
C -1.8362 0.3382 -0.7713
H -1.7677 2.2168 -1.5131
F 3.2530 -1.0939 0.4819
H -1.6329 1.0774 -2.6409
C -0.3671 0.1484 -0.4329
H 1.1507 -1.7985 2.0314
H -2.3588 0.5986 0.1531
F 2.8190 0.0906 2.2662
N -2.1300 1.3143 -1.7919
H 2.2303 0.6153 0.4294
H -0.9336 -1.4810 0.9145
C 2.3301 -0.2686 1.0462

COC(=O)[C@@H](F)Cc1ccc(F)cc1, C10H10F2O2:

Rotational constants (GHz): 1.086, 0.458, 0.404

24
C10H10F2O2
C -1.7145 -0.2744 -1.1038
H 1.2130 0.4999 2.6003
C 1.7333 -0.9330 0.4595
H 0.8788 1.8557 -0.6857
H 0.3353 -1.1668 -2.6497
C 1.4339 -0.5569 2.7274
C -0.4098 0.2132 -1.1784
C -1.1273 2.2303 -0.0386
H 2.4948 -0.6828 2.9232
H 2.1185 -2.1438 -1.2366
H 0.8380 -0.9811 3.5262
O 2.6266 -0.1234 0.4243
H -1.9428 -1.2508 -1.5079
F -3.3794 2.4416 0.5877
C -2.4075 1.7130 0.0131
F 0.3053 -2.5885 -0.5126
H -3.7385 0.1073 -0.4474
C -2.7243 0.4720 -0.5092
H 1.5144 0.0225 -2.0972
C 0.6915 -0.6164 -1.7793
O 1.0560 -1.2771 1.5457
C -0.1304 1.4689 -0.6392
H -0.9241 3.2064 0.3760
C 1.2592 -1.6357 -0.7979

COc1ccc(CN)c(C(=O)O)c1NC(=O)c1nnns1, C11H11N5O4S:

Rotational constants (GHz): 0.453, 0.196, 0.146

32
C11H11N5O4S
O -0.3666 -0.9658 3.0648
H -1.2061 2.7587 -1.8355
H -3.3648 0.4199 2.1680
C -1.7196 1.5668 2.6118
O 0.2483 -2.6061 0.5135
H -0.8392 1.6329 -3.7972
C -1.4429 2.2141 0.2256
H -1.3037 -0.7021 2.9011
C -1.0826 1.3665 1.2626
H -2.1439 3.0151 0.4199
H 1.8488 -0.6967 -1.4019
C 1.0860 -2.1610 -0.2453
C 2.1042 -3.0609 -0.8609
S 2.2838 -4.6832 -0.4306
O 1.6443 -0.6105 2.2206
C 0.3363 0.1575 -0.2752
H 0.7854 1.2922 -4.4326
O 0.5440 0.7811 -2.5083
C 0.2285 1.6571 -3.5771
N 3.7300 -3.7391 -2.1723
H 0.5340 2.6785 -3.3477
N 3.5135 -4.8407 -1.5527
C -0.9142 2.0742 -1.0548
N 2.9427 -2.7023 -1.7995
C -0.0317 1.0383 -1.3074
C -0.1557 0.3338 1.0175
H -3.1015 0.5682 3.7743
H -0.9699 1.5628 3.4028
N 1.2186 -0.8717 -0.6327
C 0.4508 -0.4712 2.1451
N -2.6452 0.4525 2.8784
H -2.2114 2.5414 2.6256